**Computed tautomeric equilibria (gas phase, 298.15 K, machine-learned potential, ±0.016 eV)**

| tautomer A | tautomer B | ΔH (A to B) (eV) | ΔG (A to B) (eV) | B at equilibrium (%) |
| --- | --- | --- | --- | --- |
| NCc1cc(F)n[nH]1 | NCc1cc(F)[nH]n1 | 0.204 | 0.186 | <1 |
| NCCCCC(=O)O | NCCCC=C(O)O | 0.789 | 0.796 | <1 |
| CCCC(=O)C(N)=O | CCC=C(O)C(N)=O | 0.273 | 0.287 | <1 |
| CCCC(=O)C(N)=O | CCC=C(O)C(=N)O | 0.855 | 0.879 | <1 |
| CCCC(=O)C(N)=O | CCCC(=O)C(=N)O | 0.474 | 0.500 | <1 |
| CC(=O)OC(F)Cl | C=C(O)OC(F)Cl | 1.098 | 1.127 | <1 |